Geometry and vibrations, computed (gas phase, Å, at the energy minimum)

**CC(C)[C@@]12C[C@@H](C(=O)Nc3cnns3)CC[C@@H]1CN(CCO)CS2, C16H26N4O2S2**

Vibrational wavenumbers, cm⁻¹: 4, 26, 29, 39, 59, 95, 98, 108, 120, 134, 150, 185, 204, 207, 215, 230, 252, 275, 278, 281, 305, 312, 324, 339, 347, 351, 361, 368, 400, 416, 420, 442, 475, 488, 511, 544, 548, 569, 582, 598, 648, 669, 709, 740, 765, 775, 789, 800, 820, 825, 858, 884, 891, 894, 906, 927, 932, 940, 952, 962, 979, 993, 1023, 1044, 1059, 1064, 1091, 1105, 1110, 1122, 1131, 1134, 1152, 1165, 1173, 1176, 1196, 1203, 1218, 1238, 1250, 1256, 1267, 1279, 1295, 1307, 1322, 1325, 1329, 1334, 1342, 1345, 1356, 1370, 1372, 1380, 1393, 1394, 1402, 1405, 1413, 1421, 1425, 1454, 1470, 1482, 1486, 1495, 1497, 1498, 1501, 1505, 1512, 1523, 1524, 1528, 1568, 1744, 3002, 3008, 3012, 3024, 3025, 3027, 3031, 3034, 3038, 3039, 3042, 3044, 3046, 3074, 3076, 3078, 3083, 3089, 3098, 3105, 3110, 3117, 3135, 3233, 3637, 3851
Zero-point energy: 1110 kJ/mol
Entropy at 298.15 K (vibrations below 60 cm^-1 counted as 60): 674.1 J/(mol K)
Rotational constants (GHz): 0.555, 0.082, 0.080

50
C16H26N4O2S2
H 3.40 -0.71 3.93
C -1.25 0.84 -5.59
H 0.07 1.47 2.92
O 1.66 -0.19 4.93
C -2.21 -1.84 1.39
N -2.69 0.89 -7.56
H -2.17 -1.34 2.35
H -0.85 2.86 -1.52
C -1.03 1.91 -1.01
H -0.54 2.68 0.94
C 2.59 1.15 3.18
H -0.54 -1.41 -1.80
H 0.15 -2.31 2.76
H -2.10 1.84 -0.82
H -2.87 -1.27 0.73
H -0.91 -2.70 -0.07
O -2.62 0.73 -3.22
H 3.56 1.47 2.78
S 1.58 -0.86 -0.16
H 1.02 -3.06 1.40
N -0.67 0.82 -4.34
H 0.11 -0.28 2.99
C 0.35 0.58 2.35
S -2.93 0.83 -5.90
C -0.24 1.85 0.29
N -1.44 0.92 -7.88
H 0.82 1.97 0.09
C -0.87 -0.57 -1.18
C -0.81 -2.04 0.80
H 1.85 -0.75 5.68
H 0.46 0.92 -6.95
C -0.46 0.55 1.06
C -0.22 -0.72 0.21
H -1.95 -0.68 -1.07
C -0.61 0.75 -1.90
C -0.60 0.90 -6.80
H 2.11 2.03 3.60
H -1.52 0.52 1.35
H 0.45 0.84 -2.12
H 3.55 0.68 5.02
H 0.33 0.84 -4.28
C -1.41 0.76 -3.18
N 1.78 0.68 2.07
H 3.37 -0.39 1.27
H -0.47 -3.77 2.01
C 2.31 -0.52 1.47
C 2.88 0.18 4.31
H 2.19 -1.40 2.10
H -2.67 -2.82 1.55
C 0.03 -2.83 1.80

**CC(C)[C@@]12C[C@@H](C(=O)Nc3cnns3)CC[C@H]1CN(CCO)CS2, C16H26N4O2S2**

Vibrational wavenumbers, cm⁻¹: 12, 26, 35, 42, 58, 68, 88, 96, 115, 118, 131, 144, 180, 204, 217, 227, 244, 252, 257, 279, 294, 307, 331, 335, 340, 348, 372, 379, 407, 426, 446, 457, 481, 492, 503, 523, 548, 553, 578, 618, 646, 657, 686, 698, 740, 760, 768, 788, 788, 825, 844, 867, 880, 894, 909, 928, 934, 936, 968, 976, 996, 1009, 1029, 1043, 1068, 1072, 1095, 1103, 1111, 1125, 1126, 1132, 1147, 1151, 1165, 1176, 1187, 1202, 1208, 1231, 1257, 1269, 1286, 1290, 1300, 1308, 1320, 1327, 1336, 1339, 1346, 1349, 1354, 1365, 1370, 1374, 1381, 1392, 1397, 1406, 1417, 1424, 1428, 1442, 1474, 1485, 1490, 1495, 1499, 1501, 1506, 1507, 1514, 1520, 1520, 1527, 1571, 1746, 2968, 3021, 3024, 3032, 3035, 3038, 3040, 3042, 3046, 3055, 3058, 3072, 3082, 3090, 3092, 3102, 3103, 3110, 3122, 3123, 3129, 3131, 3140, 3235, 3632, 3845
Zero-point energy: 1110 kJ/mol
Entropy at 298.15 K (vibrations below 60 cm^-1 counted as 60): 686.9 J/(mol K)
Rotational constants (GHz): 0.342, 0.096, 0.087

50
C16H26N4O2S2
H -1.16 0.10 -0.62
H -2.60 -0.79 1.18
N 1.97 -3.17 -1.13
S 3.42 -5.23 -0.03
C 1.23 -0.47 0.66
H 0.38 2.77 1.52
C -0.80 -1.95 0.88
H -3.02 1.44 0.42
H 0.52 0.37 3.39
N -1.77 2.56 -0.81
H 2.77 2.21 0.93
H -0.51 -2.53 1.75
H -0.87 1.42 3.13
C -1.97 1.75 0.39
H 2.77 1.04 2.26
H -1.80 2.37 1.26
N 4.41 -6.09 -1.09
H 2.20 -0.34 0.19
H -4.38 2.27 -1.22
O 1.66 -3.50 1.08
H -2.37 0.90 -2.02
H 1.74 -2.63 -1.94
H -1.46 -2.58 0.28
C -0.41 2.98 -0.97
H 0.59 2.06 3.86
C 0.79 1.78 1.75
H 3.37 -4.13 -3.41
C 2.30 1.95 1.88
C -1.53 -0.65 1.30
S 0.88 1.66 -1.02
C -1.08 0.50 0.40
H 0.23 -1.43 -0.97
N 4.35 -5.64 -2.30
H -4.59 0.99 -3.12
C 1.40 -2.86 0.08
C 0.48 -1.66 0.06
H -0.29 3.52 -1.91
C 3.50 -4.58 -2.44
C 0.42 0.84 0.57
H -3.83 3.56 -2.27
C -2.38 2.00 -2.01
O -4.46 1.93 -3.27
C -3.82 2.48 -2.13
H -0.15 3.66 -0.16
H 2.52 2.74 2.59
C 0.21 1.38 3.10
H -1.83 2.32 -2.89
H -1.35 -0.45 2.35
H 1.42 -0.70 1.71
C 2.88 -4.20 -1.28

**C#CC/C=C/CC(N)=O, C7H9NO**

Vibrational wavenumbers, cm⁻¹: 29, 48, 79, 128, 194, 216, 276, 316, 330, 350, 472, 535, 565, 650, 655, 660, 698, 766, 863, 888, 939, 970, 1009, 1058, 1100, 1108, 1208, 1240, 1296, 1331, 1338, 1372, 1375, 1468, 1474, 1619, 1723, 1768, 2181, 3034, 3055, 3064, 3112, 3146, 3158, 3462, 3606, 3746
Zero-point energy: 381 kJ/mol
Entropy at 298.15 K (vibrations below 60 cm^-1 counted as 60): 417.7 J/(mol K)
Rotational constants (GHz): 3.587, 0.705, 0.661

18
C7H9NO
H 1.25 -1.63 0.46
H -3.46 -0.65 -2.41
N 0.01 1.76 1.81
O 1.68 3.15 1.17
C 0.44 -1.21 -0.12
C -2.65 -1.08 -1.88
C 0.45 0.09 -0.40
C 1.53 1.03 0.05
H -0.16 -2.96 -1.17
H -1.01 -2.71 0.33
H -0.30 2.42 2.50
H 2.34 0.48 0.53
H 1.96 1.58 -0.79
C -0.62 -2.19 -0.55
H -0.36 0.51 -0.99
H -0.47 0.90 1.68
C -1.73 -1.59 -1.28
C 1.09 2.09 1.05